Computed bond lengths and angles (isolated molecules, atoms numbered as in the SMILES, hydrogens last):

**CCOCCOC(=O)[C@]1(C)N[C@@H](C(N)=O)S[C@H](Cl)[C@H]1C(C)C**

{"bond": "C1-C2", "length_angstrom": 1.508}
{"bond": "C2-O3", "length_angstrom": 1.413}
{"bond": "O3-C4", "length_angstrom": 1.405}
{"bond": "C4-C5", "length_angstrom": 1.501}
{"bond": "C5-O6", "length_angstrom": 1.434}
{"bond": "O6-C7", "length_angstrom": 1.339}
{"bond": "C7=O8", "length_angstrom": 1.205}
{"bond": "C7-C9", "length_angstrom": 1.541}
{"bond": "C9-C10", "length_angstrom": 1.533}
{"bond": "C9-N11", "length_angstrom": 1.449}
{"bond": "N11-C12", "length_angstrom": 1.434}
{"bond": "C12-C13", "length_angstrom": 1.524}
{"bond": "C13-N14", "length_angstrom": 1.353}
{"bond": "C13=O15", "length_angstrom": 1.214}
{"bond": "C12-S16", "length_angstrom": 1.813}
{"bond": "S16-C17", "length_angstrom": 1.797}
{"bond": "C17-Cl18", "length_angstrom": 1.807}
{"bond": "C17-C19", "length_angstrom": 1.539}
{"bond": "C19-C20", "length_angstrom": 1.556}
{"bond": "C20-C21", "length_angstrom": 1.531}
{"bond": "C20-C22", "length_angstrom": 1.530}
{"bond": "C19-C9", "length_angstrom": 1.561}
{"bond": "C1-H23", "length_angstrom": 1.089}
{"bond": "C1-H24", "length_angstrom": 1.088}
{"bond": "C1-H25", "length_angstrom": 1.088}
{"bond": "C2-H26", "length_angstrom": 1.097}
{"bond": "C2-H27", "length_angstrom": 1.097}
{"bond": "C4-H28", "length_angstrom": 1.097}
{"bond": "C4-H29", "length_angstrom": 1.097}
{"bond": "C5-H30", "length_angstrom": 1.089}
{"bond": "C5-H31", "length_angstrom": 1.089}
{"bond": "C10-H32", "length_angstrom": 1.091}
{"bond": "C10-H33", "length_angstrom": 1.086}
{"bond": "C10-H34", "length_angstrom": 1.086}
{"bond": "N11-H35", "length_angstrom": 1.014}
{"bond": "C12-H36", "length_angstrom": 1.096}
{"bond": "N14-H37", "length_angstrom": 1.003}
{"bond": "N14-H38", "length_angstrom": 1.003}
{"bond": "C17-H39", "length_angstrom": 1.083}
{"bond": "C19-H40", "length_angstrom": 1.092}
{"bond": "C20-H41", "length_angstrom": 1.092}
{"bond": "C21-H42", "length_angstrom": 1.092}
{"bond": "C21-H43", "length_angstrom": 1.085}
{"bond": "C21-H44", "length_angstrom": 1.090}
{"bond": "C22-H45", "length_angstrom": 1.092}
{"bond": "C22-H46", "length_angstrom": 1.087}
{"bond": "C22-H47", "length_angstrom": 1.090}

{"angle": "C1-C2-O3", "value_degrees": 108.3}
{"angle": "C2-O3-C4", "value_degrees": 112.1}
{"angle": "O3-C4-C5", "value_degrees": 109.0}
{"angle": "C4-C5-O6", "value_degrees": 107.7}
{"angle": "C5-O6-C7", "value_degrees": 114.8}
{"angle": "O6-C7-O8", "value_degrees": 123.7}
{"angle": "O6-C7-C9", "value_degrees": 111.6}
{"angle": "O8-C7-C9", "value_degrees": 124.5}
{"angle": "C7-C9-C10", "value_degrees": 103.6}
{"angle": "C7-C9-N11", "value_degrees": 112.2}
{"angle": "C7-C9-C19", "value_degrees": 111.3}
{"angle": "C10-C9-N11", "value_degrees": 106.1}
{"angle": "C10-C9-C19", "value_degrees": 113.7}
{"angle": "N11-C9-C19", "value_degrees": 109.8}

**COc1ccc2ccccc2c1[Si](C)(C)C**

{"bond": "C1-O2", "length_angstrom": 1.414}
{"bond": "O2-C3", "length_angstrom": 1.367}
{"bond": "C3:C4", "length_angstrom": 1.412}
{"bond": "C4:C5", "length_angstrom": 1.368}
{"bond": "C5:C6", "length_angstrom": 1.410}
{"bond": "C6:C7", "length_angstrom": 1.418}
{"bond": "C7:C8", "length_angstrom": 1.368}
{"bond": "C8:C9", "length_angstrom": 1.411}
{"bond": "C9:C10", "length_angstrom": 1.371}
{"bond": "C10:C11", "length_angstrom": 1.423}
{"bond": "C11:C12", "length_angstrom": 1.433}
{"bond": "C12-Si13", "length_angstrom": 1.902}
{"bond": "Si13-C14", "length_angstrom": 1.876}
{"bond": "Si13-C15", "length_angstrom": 1.870}
{"bond": "Si13-C16", "length_angstrom": 1.869}
{"bond": "C12:C3", "length_angstrom": 1.390}
{"bond": "C11:C6", "length_angstrom": 1.426}
{"bond": "C1-H17", "length_angstrom": 1.091}
{"bond": "C1-H18", "length_angstrom": 1.091}
{"bond": "C1-H19", "length_angstrom": 1.085}
{"bond": "C4-H20", "length_angstrom": 1.078}
{"bond": "C5-H21", "length_angstrom": 1.082}
{"bond": "C7-H22", "length_angstrom": 1.083}
{"bond": "C8-H23", "length_angstrom": 1.081}
{"bond": "C9-H24", "length_angstrom": 1.081}
{"bond": "C10-H25", "length_angstrom": 1.075}
{"bond": "C14-H26", "length_angstrom": 1.090}
{"bond": "C14-H27", "length_angstrom": 1.093}
{"bond": "C14-H28", "length_angstrom": 1.090}
{"bond": "C15-H29", "length_angstrom": 1.092}
{"bond": "C15-H30", "length_angstrom": 1.087}
{"bond": "C15-H31", "length_angstrom": 1.091}
{"bond": "C16-H32", "length_angstrom": 1.088}
{"bond": "C16-H33", "length_angstrom": 1.091}
{"bond": "C16-H34", "length_angstrom": 1.092}

{"angle": "C1-O2-C3", "value_degrees": 118.5}
{"angle": "O2-C3-C4", "value_degrees": 120.9}
{"angle": "O2-C3-C12", "value_degrees": 116.0}
{"angle": "C4-C3-C12", "value_degrees": 123.1}
{"angle": "C3-C4-C5", "value_degrees": 119.4}
{"angle": "C4-C5-C6", "value_degrees": 120.9}
{"angle": "C5-C6-C7", "value_degrees": 120.2}
{"angle": "C5-C6-C11", "value_degrees": 119.3}
{"angle": "C7-C6-C11", "value_degrees": 120.5}
{"angle": "C6-C7-C8", "value_degrees": 121.0}
{"angle": "C7-C8-C9", "value_degrees": 119.2}
{"angle": "C8-C9-C10", "value_degrees": 120.9}
{"angle": "C9-C10-C11", "value_degrees": 121.8}
{"angle": "C10-C11-C12", "value_degrees": 122.9}

**C=C(C)[C@H]1C(=O)NC(=O)[C@H]1OC(F)(F)F**

{"bond": "C1=C2", "length_angstrom": 1.332}
{"bond": "C2-C3", "length_angstrom": 1.500}
{"bond": "C2-C4", "length_angstrom": 1.511}
{"bond": "C4-C5", "length_angstrom": 1.528}
{"bond": "C5=O6", "length_angstrom": 1.201}
{"bond": "C5-N7", "length_angstrom": 1.389}
{"bond": "N7-C8", "length_angstrom": 1.382}
{"bond": "C8=O9", "length_angstrom": 1.199}
{"bond": "C8-C10", "length_angstrom": 1.528}
{"bond": "C10-O11", "length_angstrom": 1.416}
{"bond": "O11-C12", "length_angstrom": 1.345}
{"bond": "C12-F13", "length_angstrom": 1.315}
{"bond": "C12-F14", "length_angstrom": 1.338}
{"bond": "C12-F15", "length_angstrom": 1.335}
{"bond": "C10-C4", "length_angstrom": 1.540}
{"bond": "C1-H16", "length_angstrom": 1.081}
{"bond": "C1-H17", "length_angstrom": 1.081}
{"bond": "C3-H18", "length_angstrom": 1.087}
{"bond": "C3-H19", "length_angstrom": 1.092}
{"bond": "C3-H20", "length_angstrom": 1.091}
{"bond": "C4-H21", "length_angstrom": 1.087}
{"bond": "N7-H22", "length_angstrom": 1.008}
{"bond": "C10-H23", "length_angstrom": 1.091}

{"angle": "C1-C2-C3", "value_degrees": 122.8}
{"angle": "C1-C2-C4", "value_degrees": 119.7}
{"angle": "C3-C2-C4", "value_degrees": 117.5}
{"angle": "C2-C4-C5", "value_degrees": 109.9}
{"angle": "C2-C4-C10", "value_degrees": 113.7}
{"angle": "C5-C4-C10", "value_degrees": 102.6}
{"angle": "C4-C5-O6", "value_degrees": 127.5}
{"angle": "C4-C5-N7", "value_degrees": 107.5}
{"angle": "O6-C5-N7", "value_degrees": 124.9}
{"angle": "C5-N7-C8", "value_degrees": 114.7}
{"angle": "N7-C8-O9", "value_degrees": 126.7}
{"angle": "N7-C8-C10", "value_degrees": 105.6}
{"angle": "O9-C8-C10", "value_degrees": 127.7}
{"angle": "C8-C10-O11", "value_degrees": 109.3}